## Geometry of O=C(CC1CC1)O/N=C/Oc1ccccc1, C12H13NO3, calculated (isolated molecules, Å, at the energy minimum)

Rotational constants (GHz): 1.650, 0.190, 0.178

29
O=C(CC1CC1)O/N=C/Oc1ccccc1
H -3.7565 0.1755 -3.3883
C 0.5940 -0.4094 1.4386
H 1.3818 -0.8481 5.5104
H 0.5915 -2.0217 2.7803
H -0.0535 -0.5462 3.4655
H -0.5020 -0.5764 -6.0884
C 2.2799 0.6718 4.1596
C -2.2304 -0.2618 -4.8562
C -1.8608 0.8345 -0.3494
H 3.1851 -0.9973 5.3234
C -2.7046 0.1980 -3.6320
O 1.4762 -0.1590 0.6719
C -0.8710 -0.2155 -5.1395
C -0.4430 0.7598 -2.9703
H 1.4199 1.3191 4.2541
C -1.8034 0.6972 -2.7079
C 0.0159 0.2953 -4.1965
H -2.3344 1.3369 0.4844
O -2.3527 1.2189 -1.5319
H 1.0743 0.3303 -4.4105
C 2.2564 -0.6313 4.9145
C 2.0942 -0.6217 3.4237
O -0.7347 -0.2687 1.1558
C 0.7482 -0.9414 2.8409
H 0.2421 1.1374 -2.2271
N -0.9450 -0.0408 -0.2355
H 3.2238 1.1833 4.0571
H 2.9341 -0.9624 2.8366
H -2.9254 -0.6562 -5.5833